Conformers (calculated, gas phase, atoms numbered as in the SMILES, hydrogens last, from a machine-learned potential, ±0.4 kJ/mol)

COP(=O)(OC)OC1CCCC1

conformer	shape	energy above the lowest (kJ/mol)
1	C1-O2-P3-O4 -47°; O2-P3-O5-C6 -172°; O2-P3-O7-C8 93°; P3-O7-C8-C9 -85°	0.00
2	C1-O2-P3-O4 -43°; O2-P3-O5-C6 84°; O2-P3-O7-C8 -171°; P3-O7-C8-C9 91°	1.08
3	C1-O2-P3-O4 -40°; O2-P3-O5-C6 56°; O2-P3-O7-C8 76°; P3-O7-C8-C9 -106°	4.91
4	C1-O2-P3-O4 43°; O2-P3-O5-C6 170°; O2-P3-O7-C8 -84°; P3-O7-C8-C9 158°	5.21
5	C1-O2-P3-O4 43°; O2-P3-O5-C6 -52°; O2-P3-O7-C8 -170°; P3-O7-C8-C9 89°	7.51

COP(=O)(OC)O[C@@H]1CCC[C@H]1CO

conformer	shape	energy above the lowest (kJ/mol)
1	C1-O2-P3-O4 -29°; O2-P3-O5-C6 -170°; O2-P3-O7-C8 70°; P3-O7-C8-C9 -167°; C11-C12-C13-O14 169°; hydrogen bond O14-H···O4 1.89 Å	0.00
2	C1-O2-P3-O4 -180°; O2-P3-O5-C6 -176°; O2-P3-O7-C8 87°; P3-O7-C8-C9 -132°; C11-C12-C13-O14 -175°; hydrogen bond O14-H···O4 1.85 Å	2.06
3	C1-O2-P3-O4 178°; O2-P3-O5-C6 -85°; O2-P3-O7-C8 -178°; P3-O7-C8-C9 -110°; C11-C12-C13-O14 66°	14.08
4	C1-O2-P3-O4 42°; O2-P3-O5-C6 171°; O2-P3-O7-C8 -84°; P3-O7-C8-C9 -99°; C11-C12-C13-O14 56°	17.49
5	C1-O2-P3-O4 32°; O2-P3-O5-C6 -69°; O2-P3-O7-C8 -59°; P3-O7-C8-C9 -156°; C11-C12-C13-O14 170°	17.61

CP(C)(=O)[C@@H]1CCC[C@@H]1C(=O)O

conformer	shape	energy above the lowest (kJ/mol)
1	C1-P2-C5-C6 -84°; C8-C9-C10-O11 -12°; C9-C10-O12-H27 11°; hydrogen bond O12-H···O4 1.78 Å	0.00
2	C1-P2-C5-C6 -45°; C8-C9-C10-O11 128°; C9-C10-O12-H27 -11°; hydrogen bond O12-H···O4 1.74 Å	7.68
3	C1-P2-C5-C6 -174°; C8-C9-C10-O11 50°; C9-C10-O12-H27 -6°; hydrogen bond O12-H···O4 1.63 Å	11.55
4	C1-P2-C5-C6 61°; C8-C9-C10-O11 142°; C9-C10-O12-H27 -180°	17.15
5	C1-P2-C5-C6 -26°; C8-C9-C10-O11 24°; C9-C10-O12-H27 -179°	21.06

CP(C)(=O)[C@@H]1CCC[C@H]1C(=O)O

conformer	shape	energy above the lowest (kJ/mol)
1	C1-P2-C5-C6 46°; C8-C9-C10-O11 2°; C9-C10-O12-H27 -1°; hydrogen bond O12-H···O4 1.72 Å	0.00
2	C1-P2-C5-C6 -64°; C8-C9-C10-O11 112°; C9-C10-O12-H27 179°	11.67
3	C1-P2-C5-C6 -59°; C8-C9-C10-O11 8°; C9-C10-O12-H27 -179°	13.22